Vibrations, calculated (gas phase, harmonic)

**C#Cc1nc(C=C)co1, C7H5NO**

Vibrational wavenumbers, cm⁻¹: 113, 121, 132, 218, 274, 429, 460, 536, 569, 589, 644, 688, 705, 718, 750, 792, 948, 966, 1001, 1010, 1050, 1148, 1209, 1302, 1324, 1353, 1442, 1576, 1590, 1700, 2190, 3161, 3177, 3260, 3297, 3462
Zero-point energy: 2.722 eV
Entropy at 298.15 K (vibrations below 60 cm^-1 counted as 60): 365.8 J/(mol K)
Rotational constants (GHz): 4.497, 1.041, 0.845

**C#Cc1nc(C=O)co1, C6H3NO2**

Vibrational wavenumbers, cm⁻¹: 86, 122, 171, 213, 260, 427, 430, 534, 630, 652, 656, 695, 736, 770, 827, 960, 1016, 1022, 1155, 1218, 1283, 1327, 1422, 1572, 1606, 1756, 2193, 2988, 3306, 3462
Zero-point energy: 2.076 eV
Entropy at 298.15 K (vibrations below 60 cm^-1 counted as 60): 362.6 J/(mol K)
Rotational constants (GHz): 7.024, 0.910, 0.805

**C#Cc1nc(CO)co1, C6H5NO2**

Vibrational wavenumbers, cm⁻¹: 62, 110, 138, 188, 291, 368, 405, 455, 534, 573, 646, 657, 690, 727, 766, 797, 963, 993, 1017, 1074, 1142, 1200, 1228, 1304, 1356, 1371, 1432, 1511, 1568, 1643, 2191, 3028, 3119, 3302, 3462, 3817
Zero-point energy: 2.735 eV
Entropy at 298.15 K (vibrations below 60 cm^-1 counted as 60): 375.6 J/(mol K)
Rotational constants (GHz): 4.303, 0.986, 0.830

**C#Cc1nc(Cl)co1, C5H2ClNO**

Vibrational wavenumbers, cm⁻¹: 122, 132, 264, 301, 428, 455, 540, 637, 649, 650, 694, 735, 765, 967, 985, 1147, 1187, 1258, 1328, 1554, 1582, 2191, 3314, 3462
Zero-point energy: 1.571 eV
Entropy at 298.15 K (vibrations below 60 cm^-1 counted as 60): 345.6 J/(mol K)
Rotational constants (GHz): 6.320, 0.949, 0.825

**C#Cc1nc(O)co1, C5H3NO2**

Vibrational wavenumbers, cm⁻¹: 136, 145, 311, 336, 386, 433, 552, 572, 639, 655, 691, 716, 734, 740, 983, 1030, 1135, 1186, 1262, 1344, 1412, 1556, 1689, 2188, 3322, 3463, 3829
Zero-point energy: 1.949 eV
Entropy at 298.15 K (vibrations below 60 cm^-1 counted as 60): 339.3 J/(mol K)
Rotational constants (GHz): 6.974, 1.382, 1.154

**C#Cc1nc(OC)co1, C6H5NO2**

Vibrational wavenumbers, cm⁻¹: 60, 127, 130, 186, 249, 323, 431, 469, 549, 574, 634, 652, 691, 712, 732, 738, 981, 1003, 1085, 1140, 1186, 1212, 1239, 1346, 1363, 1478, 1499, 1512, 1554, 1652, 2186, 3054, 3132, 3173, 3320, 3461
Zero-point energy: 2.717 eV
Entropy at 298.15 K (vibrations below 60 cm^-1 counted as 60): 376.3 J/(mol K)
Rotational constants (GHz): 4.264, 1.059, 0.853